**Conformers (calculated, isolated molecules, atoms numbered as in the SMILES, hydrogens last, machine-learned potential, ±0.1 kcal/mol)**

CC(=O)C[C@@H]1COC(=O)[C@H]1C(F)F

| conformer | shape | ΔE (kcal/mol) |
| --- | --- | --- |
| 1 | C1-C2-C4-C5 -175°; C2-C4-C5-C6 -64°; C8-C10-C11-F12 70° | 0.00 |
| 2 | C1-C2-C4-C5 174°; C2-C4-C5-C6 66°; C8-C10-C11-F12 -174° | 0.46 |
| 3 | C1-C2-C4-C5 178°; C2-C4-C5-C6 -69°; C8-C10-C11-F12 65° | 0.68 |
| 4 | C1-C2-C4-C5 -178°; C2-C4-C5-C6 -65°; C8-C10-C11-F12 -77° | 1.76 |
| 5 | C1-C2-C4-C5 -180°; C2-C4-C5-C6 -179°; C8-C10-C11-F12 180° | 1.95 |

COc1ccc(CC(OC)(OC)C2CCC2)cc1

| conformer | shape | ΔE (kcal/mol) |
| --- | --- | --- |
| 1 | C1-O2-C3-C4 179°; C5-C6-C7-C8 68°; C6-C7-C8-O9 -73°; C7-C8-O9-C10 176°; C7-C8-O11-C12 56° | 0.00 |
| 2 | C1-O2-C3-C4 -180°; C5-C6-C7-C8 63°; C6-C7-C8-O9 177°; C7-C8-O9-C10 179°; C7-C8-O11-C12 -62° | 1.84 |
| 3 | C1-O2-C3-C4 -180°; C5-C6-C7-C8 -115°; C6-C7-C8-O9 176°; C7-C8-O9-C10 180°; C7-C8-O11-C12 -61° | 1.89 |
| 4 | C1-O2-C3-C4 180°; C5-C6-C7-C8 114°; C6-C7-C8-O9 68°; C7-C8-O9-C10 180°; C7-C8-O11-C12 -56° | 2.09 |

C=C[C@@H](CC)N/C=C\OC(C)=O

| conformer | shape | ΔE (kcal/mol) |
| --- | --- | --- |
| 1 | C1-C2-C3-C4 122°; C2-C3-C4-C5 -63°; C2-C3-N6-C7 61°; C3-N6-C7-C8 -150°; C7-C8-O9-C10 179° | 0.00 |
| 2 | C1-C2-C3-C4 121°; C2-C3-C4-C5 -173°; C2-C3-N6-C7 65°; C3-N6-C7-C8 -149°; C7-C8-O9-C10 -179° | 0.13 |
| 3 | C1-C2-C3-C4 119°; C2-C3-C4-C5 -173°; C2-C3-N6-C7 63°; C3-N6-C7-C8 -149°; C7-C8-O9-C10 176° | 0.14 |
| 4 | C1-C2-C3-C4 111°; C2-C3-C4-C5 58°; C2-C3-N6-C7 64°; C3-N6-C7-C8 148°; C7-C8-O9-C10 -179° | 0.51 |
| 5 | C1-C2-C3-C4 -1°; C2-C3-C4-C5 -173°; C2-C3-N6-C7 75°; C3-N6-C7-C8 -146°; C7-C8-O9-C10 -179° | 0.64 |